Electron affinities of radicals (computed, gas phase, 298.15 K, from a machine-learned potential, ±1.9 kJ/mol)

radical: anion, electron affinity (kJ/mol)
- N#C[CH]OP(=O)(O)O: N#C[CH-]OP(=O)(O)O, 214
- N#CCOP([O])(=O)O: N#CCOP(=O)([O-])O, 473
- CC(N)CCC[O]: CC(N)CCC[O-], 187
- [C]#Cc1nccc(F)n1: [C-]#Cc1nccc(F)n1, 358
- O=C[CH]NCC(=O)O: O=C[CH-]NCC(=O)O, 179
- O=CCN[CH]C(=O)O: O=CCN[CH-]C(=O)O, 142